Calculated conformers (gas phase, atoms numbered as in the SMILES, hydrogens last, from a machine-learned potential, ±0.004 eV)

**COC(=O)c1cc(/C=N\O)ccc1N(C=O)C(F)F**

conformer  shape                                                                                            ΔE (eV)
1          C1-O2-C3-O4 0°; O2-C3-C5-C6 -28°; C6-C7-C8-N9 -179°; C8-N9-O10-H25 -180°; C12-C13-N14-C15 -107°  0.000
2          C1-O2-C3-O4 -4°; O2-C3-C5-C6 150°; C6-C7-C8-N9 -7°; C8-N9-O10-H25 -180°; C12-C13-N14-C15 -102°   0.016
3          C1-O2-C3-O4 -1°; O2-C3-C5-C6 -30°; C6-C7-C8-N9 -5°; C8-N9-O10-H25 -179°; C12-C13-N14-C15 62°     0.087
4          C1-O2-C3-O4 -6°; O2-C3-C5-C6 148°; C6-C7-C8-N9 -175°; C8-N9-O10-H25 179°; C12-C13-N14-C15 123°   0.089
5          C1-O2-C3-O4 -3°; O2-C3-C5-C6 159°; C6-C7-C8-N9 -177°; C8-N9-O10-H25 -180°; C12-C13-N14-C15 65°   0.115

**Nc1ccc(C=C=COC(F)(F)F)cc1**

conformer  shape                                                                          ΔE (eV)
1          H16-N1-C2-C3 -26°; C4-C5-C6-C7 -178°; C7-C8-O9-C10 5°; C8-O9-C10-F11 178°      0.000
2          H16-N1-C2-C3 26°; C4-C5-C6-C7 180°; C7-C8-O9-C10 -1°; C8-O9-C10-F11 -60°       0.001
3          H16-N1-C2-C3 -157°; C4-C5-C6-C7 -177°; C7-C8-O9-C10 159°; C8-O9-C10-F11 -180°  0.013
4          H16-N1-C2-C3 -158°; C4-C5-C6-C7 -1°; C7-C8-O9-C10 179°; C8-O9-C10-F11 59°      0.016
5          H16-N1-C2-C3 25°; C4-C5-C6-C7 177°; C7-C8-O9-C10 167°; C8-O9-C10-F11 61°       0.016

**N[C@@H]1Cc2ccncc2C1**

conformer  shape              ΔE (eV)
1          H11-N1-C2-C3 58°   0.000
2          H11-N1-C2-C3 -65°  0.006
3          H11-N1-C2-C3 -62°  0.007

**c1nc(C[C@@]23CCC[C@@H]2S[C@H]2CCCOC[C@@H]2C3)no1**

conformer  shape                                                                                                                                  ΔE (eV)
1          N2-C3-C4-C5 -66°; C3-C4-C5-C6 -43°; C4 on C5 axial; C6 on C5 equatorial; C8 on C9 axial; C12 on C11 equatorial; C16 on C17 equatorial  0.000
2          N2-C3-C4-C5 -67°; C3-C4-C5-C6 -47°; C4 on C5 axial; C6 on C5 equatorial; C8 on C9 axial; C12 on C11 equatorial; C16 on C17 equatorial  0.001
3          N2-C3-C4-C5 81°; C3-C4-C5-C6 177°                                                                                                      0.047
4          N2-C3-C4-C5 -75°; C3-C4-C5-C6 67°                                                                                                      0.095
5          N2-C3-C4-C5 82°; C3-C4-C5-C6 -64°                                                                                                      0.100

**c1nc(C[C@@]23CCC[C@@H]2S[C@H]2CCCOC[C@H]2C3)no1**

conformer  shape                                                                                                                                   ΔE (eV)
1          N2-C3-C4-C5 -64°; C3-C4-C5-C6 -157°; C4 on C5 equatorial; C6 on C5 axial; C8 on C9 equatorial; C12 on C11 axial; C16 on C17 equatorial  0.000
2          N2-C3-C4-C5 -66°; C3-C4-C5-C6 79°; C4 on C5 equatorial; C6 on C5 axial; C8 on C9 equatorial; C12 on C11 axial; C16 on C17 equatorial    0.023
3          N2-C3-C4-C5 87°; C3-C4-C5-C6 70°; C4 on C5 equatorial; C6 on C5 axial; C8 on C9 equatorial; C12 on C11 axial; C16 on C17 equatorial     0.030
4          N2-C3-C4-C5 88°; C3-C4-C5-C6 70°; C4 on C5 equatorial; C6 on C5 axial; C8 on C9 equatorial; C12 on C11 axial; C16 on C17 equatorial     0.034
5          N2-C3-C4-C5 -67°; C3-C4-C5-C6 -45°; C4 on C5 axial; C6 on C5 equatorial; C8 on C9 axial; C12 on C11 equatorial; C16 on C17 axial        0.064

**C#Cc1cc(C)cc(C(C)(C)C)c1**

conformer  shape              ΔE (eV)
1          C7-C8-C9-C10 60°   0.000
2          C7-C8-C9-C10 -29°  0.031